A distorted molecule: computed positions (Å) and forces (kJ/mol/Å, ±0.9); atoms in the order of the SMILES, hydrogens last

C[S@@](=O)[C@@H]1C[C@@H]1/C=C/[C@H]1CO1

Energy above the relaxed shape: 32.5 kJ/mol

Positions:
C1 1.967 1.316 1.665
S2 2.279 -0.401 1.297
O3 3.305 -0.905 2.274
C4 0.706 -1.048 1.850
C5 0.245 -2.329 1.223
C6 -0.445 -1.024 0.884
C7 -0.342 -0.482 -0.459
C8 -1.255 0.391 -1.042
C9 -1.098 0.866 -2.381
C10 -2.247 1.257 -3.215
O11 -1.446 2.202 -2.566
H12 1.100 1.608 1.073
H13 2.852 1.890 1.447
H14 1.767 1.337 2.744
H15 0.557 -0.842 2.889
H16 0.871 -2.778 0.461
H17 -0.263 -3.067 1.881
H18 -1.402 -0.850 1.378
H19 0.569 -0.736 -1.010
H20 -2.151 0.639 -0.495
H21 -0.206 0.603 -2.919
H22 -2.197 1.201 -4.248
H23 -3.252 1.100 -2.775

Forces:
C1 -47.1 -45.2 72.8
S2 86.4 -93.4 26.9
O3 -63.8 47.8 -55.4
C4 82.7 22.0 -66.3
C5 -39.8 -49.6 75.1
C6 -95.1 -43.1 70.0
C7 -86.4 190.1 -160.3
C8 164.3 -275.4 211.6
C9 21.4 -22.5 -102.1
C10 -129.3 -79.9 210.7
O11 -11.3 190.9 -15.3
H12 7.9 22.6 6.3
H13 18.3 10.9 -20.8
H14 -6.9 26.7 -25.3
H15 -26.1 -4.0 43.5
H16 -0.5 15.3 2.2
H17 35.3 72.3 -57.8
H18 16.7 -9.3 -17.6
H19 -33.3 7.4 1.7
H20 -16.0 22.5 3.0
H21 34.3 -32.2 2.7
H22 24.7 2.5 -173.8
H23 63.4 23.8 -32.0